Bond dissociation enthalpies of CC(C)(C=O)C[N+](=O)[O-], calculated (isolated molecules, 298.15 K, ±0.5 kcal/mol):

| bond | radicals formed | bond dissociation enthalpy (kcal/mol) |
| --- | --- | --- |
| C-H | [CH2]C(C)(C=O)C[N+](=O)[O-] + [H] | 102.5 |
| C-H | CC(C)([CH][N+](=O)[O-])C=O + [H] | 98.8 |
| C-H | CC(C)([C]=O)C[N+](=O)[O-] + [H] | 90.2 |
| C-C | C[C](C)C[N+](=O)[O-] + [CH]=O | 78.9 |
| C-C | [CH3] + C[C](C=O)C[N+](=O)[O-] | 78.7 |
| C-C | C[C](C)C=O + [CH2][N+](=O)[O-] | 76.0 |
| C-N | [CH2]C(C)(C)C=O + O=[N+][O-] | 60.7 |